Calculated enthalpies of isomers of C5H7BN2O2S (gas phase, 298.15 K, from a machine-learned potential, ±2 kJ/mol)

{"isomer": "CSc1ccnnc1B(O)O", "relative_enthalpy_kj_per_mol": 62}
{"isomer": "OB(O)c1n[nH]c2c1CCS2", "relative_enthalpy_kj_per_mol": 0}